**Bonds broken and formed, calculated (isolated molecules, 298.15 K, bond dissociation enthalpies in kcal/mol, ±0.5 kcal/mol)**

O=C=C(CC(=O)O)B(O)O + S → O=C(O)S + CC(=C=O)B(O)O; broken C-C in O=C=C(CC(=O)O)B(O)O 83.0, S-H in S 90.9; formed C-S in O=C(O)S 78.1, C-H in CC(=C=O)B(O)O 91.6; ΔH 173.9 - 169.7 = 4.2 kcal/mol